# Calculated conformers of CN(C)c1n[nH]c2c(NN)cncc12 (isolated molecules, atoms numbered as in the SMILES, hydrogens last, machine-learned potential, ±0.4 kJ/mol)

| conformer | shape | energy above the lowest (kJ/mol) |
| --- | --- | --- |
| 1 | C1-N2-C4-N5 -130°; C7-C8-N9-N10 -41°; C8-N9-N10-H23 -84° | 0.0 |
| 2 | C1-N2-C4-N5 1°; C7-C8-N9-N10 40°; C8-N9-N10-H23 -158° | 0.1 |
| 3 | C1-N2-C4-N5 1°; C7-C8-N9-N10 168°; C8-N9-N10-H23 82° | 6.9 |
| 4 | C1-N2-C4-N5 2°; C7-C8-N9-N10 168°; C8-N9-N10-H23 -36° | 7.5 |
| 5 | C1-N2-C4-N5 -1°; C7-C8-N9-N10 -72°; C8-N9-N10-H23 -27° | 10.8 |